## Calculated geometry (isolated molecules, Å, at the energy minimum)

### CC(C)n1cc(N)c2c1C[C@H](F)O2, C9H13FN2O

Rotational constants (GHz): 1.014, 0.701, 0.481

26
CC(C)n1cc(N)c2c1C[C@H](F)O2
O -1.298 -0.263 -2.557
H -1.798 1.020 1.865
N -3.466 1.160 -0.573
C 0.750 -1.015 -1.530
H 1.316 2.071 1.366
H 1.928 -1.617 0.922
C -1.494 0.654 0.899
H 1.774 -0.649 -1.593
H -3.747 1.889 0.065
H 0.278 0.239 2.695
H 2.172 -1.362 2.647
H -3.557 1.502 -1.518
H 2.323 0.890 0.524
C 0.779 0.014 1.752
C -1.275 0.087 -1.218
N -0.274 0.010 0.749
H 2.544 1.156 2.257
H 0.681 -2.123 2.068
C 0.017 -0.660 -2.847
H -0.021 -1.453 -3.587
C 1.804 1.102 1.459
H 0.772 -2.096 -1.377
C -0.146 -0.304 -0.574
F 0.673 0.403 -3.433
C -2.161 0.704 -0.315
C 1.425 -1.358 1.854

### C[Si](C)(C)[C@H](O)CC(=O)Cc1ccccc1, C13H20O2Si

Rotational constants (GHz): 0.813, 0.231, 0.204

36
C[Si](C)(C)[C@H](O)CC(=O)Cc1ccccc1
C 0.191 -0.686 -0.148
H 3.907 0.415 2.116
H 0.520 1.725 2.014
H -0.457 -1.668 1.651
H 2.637 -1.081 4.508
C -1.357 1.424 -4.162
H -0.253 0.822 3.320
H 1.111 -0.582 -0.726
C -1.528 0.295 -3.370
H 0.745 -3.075 0.089
H -2.378 3.783 -1.956
Si 1.614 -0.490 2.333
H 1.294 1.618 3.590
H -2.679 1.775 -0.553
H 3.010 0.642 0.617
C -1.662 2.684 -3.655
H -2.797 -1.567 -1.704
C -2.306 1.675 -1.565
H -0.989 1.321 -5.173
H -1.532 3.562 -4.272
H -0.194 0.310 0.077
C 0.707 1.060 2.858
O -0.555 -2.584 -1.365
C -2.137 2.808 -2.355
H 1.049 -1.830 4.337
H 2.434 -2.505 3.480
H -2.606 -0.561 -0.255
C 0.500 -1.458 1.144
C -0.813 -1.465 -0.961
O 1.173 -2.683 0.861
C 3.191 -0.053 1.438
C 1.967 -1.576 3.804
H -1.290 -0.685 -3.765
C -2.007 0.410 -2.064
C -2.163 -0.828 -1.216
H 3.652 -0.952 1.027

### FC(F)(F)Sc1ccccc1Cl, C7H4ClF3S

Rotational constants (GHz): 1.108, 0.575, 0.448

16
FC(F)(F)Sc1ccccc1Cl
Cl 1.314 0.881 -2.351
H -1.755 -2.344 1.022
C -0.666 -0.839 -1.814
C 0.660 -0.147 0.088
H -0.865 -0.781 -2.874
C -1.162 -1.713 0.377
F 0.546 2.856 0.252
H -2.242 -2.224 -1.409
F 0.137 1.990 2.166
C 0.380 -0.094 -1.281
C 1.109 2.232 1.284
F 1.980 3.064 1.851
C -1.434 -1.645 -0.985
S 2.008 0.744 0.807
H 0.110 -1.011 1.961
C -0.118 -0.969 0.906

### C1CC[C@H]2Cc3nsnc3C[C@@H]2C1, C10H14N2S

Rotational constants (GHz): 2.070, 0.404, 0.347

27
C1CC[C@H]2Cc3nsnc3C[C@@H]2C1
H 0.295 -2.785 -0.034
H -0.882 -2.020 1.015
H 0.461 1.952 2.205
H 1.014 1.979 -0.794
H -1.992 1.353 -1.431
H 2.801 0.805 0.621
H -1.202 0.564 0.734
H 1.705 2.889 1.396
H 1.948 -1.404 1.394
C -1.375 -1.932 -1.041
H 1.125 -0.626 -0.797
C 1.283 -0.539 1.340
C 0.446 -0.620 0.066
H 0.607 -0.608 2.199
C -0.464 0.607 -0.078
C 0.330 1.903 0.059
C -1.210 0.594 -1.415
H 2.642 0.782 2.370
C -1.796 -0.748 -1.708
C 2.075 0.758 1.438
S -3.024 -2.562 -2.631
C 1.140 1.958 1.348
C -0.362 -1.919 0.057
H -0.507 0.850 -2.214
N -1.985 -3.026 -1.465
N -2.724 -0.960 -2.627
H -0.350 2.755 -0.008

### C[C@H](c1ccnnc1)C(F)(F)c1cc(N)ccc1Br, C13H12BrF2N3

Rotational constants (GHz): 0.375, 0.270, 0.217

31
C[C@H](c1ccnnc1)C(F)(F)c1cc(N)ccc1Br
C 3.067 0.106 -0.488
C 2.037 0.948 -0.085
F -0.840 0.644 2.158
H -0.591 2.211 -0.681
C 3.089 -1.222 -0.094
C 1.050 -0.875 1.121
H -2.892 1.907 1.315
C -2.494 -0.549 -0.087
C -1.578 0.346 -0.651
N 2.048 -3.074 1.065
N -2.866 -1.695 -0.650
H -2.999 2.682 -0.267
C -1.155 1.618 0.038
C -2.328 2.445 0.556
Br 2.112 2.735 -0.712
N -2.357 -2.044 -1.832
C 2.075 -1.731 0.718
H 3.893 -1.866 -0.425
H 2.941 -3.535 1.078
F 0.258 2.462 1.727
C -1.485 -1.231 -2.421
H -0.335 0.594 -2.390
H -2.952 -0.349 0.871
C 1.017 0.462 0.735
H 3.853 0.497 -1.117
H -1.115 -1.576 -3.377
C -1.058 -0.024 -1.874
C -0.168 1.299 1.164
H 1.490 -3.300 1.870
H 0.254 -1.258 1.742
H -1.970 3.374 0.993